A relaxed molecule, calculated positions (Å). Atoms in the order of the SMILES, hydrogens last

N#C[C@](N)(COC(F)(F)F)Oc1ccccc1:

Bonds of each atom but hydrogen, with their lengths:
N1: C2 1.156
C2: N1 1.156, C3 1.485
C3: C2 1.485, N4 1.423, C5 1.523, O11 1.432
N4: C3 1.423, H18 1.011, H19 1.010
C5: C3 1.523, O6 1.428, H20 1.088, H21 1.088
O6: C5 1.428, C7 1.341
C7: O6 1.341, F8 1.334, F9 1.319, F10 1.336
F8: C7 1.334
F9: C7 1.319
F10: C7 1.336
O11: C3 1.432, C12 1.385
C12: O11 1.385, C13 1.390, C17 1.390
C13: C12 1.390, C14 1.392, H22 1.080
C14: C13 1.392, C15 1.390, H23 1.080
C15: C14 1.390, C16 1.390, H24 1.081
C16: C15 1.390, C17 1.391, H25 1.080
C17: C12 1.390, C16 1.391, H26 1.079

Angles: N1–C2–C3 178°, C2–C3–N4 108°, C2–C3–C5 108°, C2–C3–O11 109°, N4–C3–C5 110°, N4–C3–O11 117°, C5–C3–O11 105°, C3–C5–O6 106°, C5–O6–C7 115°, O6–C7–F8 112°, O6–C7–F9 108°, O6–C7–F10 112°, F8–C7–F9 109°, F8–C7–F10 107°, F9–C7–F10 109°, C3–O11–C12 116°, O11–C12–C13 119°, O11–C12–C17 120°, C13–C12–C17 121°, C12–C13–C14 119°, C13–C14–C15 120°, C14–C15–C16 120°, C15–C16–C17 120°, C12–C17–C16 119°

26
N#C[C@](N)(COC(F)(F)F)Oc1ccccc1
N -2.069 -1.423 2.224
C -1.528 -0.623 1.589
C -0.866 0.392 0.730
N 0.187 0.995 1.474
C -1.911 1.437 0.362
O -1.205 2.475 -0.319
C -1.976 3.460 -0.802
F -2.867 3.017 -1.691
F -1.193 4.341 -1.393
F -2.667 4.082 0.158
O -0.509 -0.216 -0.516
C 0.574 -1.079 -0.477
C 1.822 -0.599 -0.855
C 2.912 -1.465 -0.866
C 2.749 -2.796 -0.500
C 1.494 -3.266 -0.130
C 0.397 -2.410 -0.119
H 0.613 1.737 0.936
H 0.890 0.321 1.742
H -2.654 0.989 -0.294
H -2.371 1.827 1.267
H 1.922 0.435 -1.151
H 3.883 -1.098 -1.163
H 3.596 -3.467 -0.511
H 1.362 -4.302 0.147
H -0.584 -2.765 0.158